**Calculated conformers (gas phase, atoms numbered as in the SMILES, hydrogens last, ±0.4 kJ/mol)**

CC(C)(O)CO:

conformer: shape | relative energy (kJ/mol)
- 1: C1-C2-O4-H13 -50°; C1-C2-C5-O6 -60°; C2-C5-O6-H16 -52° | 0.0
- 2: C1-C2-O4-H13 168°; C1-C2-C5-O6 -174°; C2-C5-O6-H16 165°; hydrogen bond O4-H···O6 2.25 Å | 0.7
- 3: C1-C2-O4-H13 -61°; C1-C2-C5-O6 62°; C2-C5-O6-H16 180° | 8.8
- 4: C1-C2-O4-H13 -67°; C1-C2-C5-O6 62°; C2-C5-O6-H16 -79° | 9.7
- 5: C1-C2-O4-H13 -75°; C1-C2-C5-O6 170°; C2-C5-O6-H16 158° | 15.5

CS(=O)(=O)C[C@@H](N)c1ccc(N)cc1:

- 1: C1-S2-C5-C6 -176°; S2-C5-C6-N7 77°; C5-C6-N7-H21 -178°; C5-C6-C8-C9 97°; C10-C11-N12-H25 156°; hydrogen bond N7-H···O4 2.21 Å | 0.0
- 2: C1-S2-C5-C6 82°; S2-C5-C6-N7 174°; C5-C6-N7-H21 177°; C5-C6-C8-C9 109°; C10-C11-N12-H25 26° | 0.3
- 3: C1-S2-C5-C6 -92°; S2-C5-C6-N7 55°; C5-C6-N7-H21 -81°; C5-C6-C8-C9 103°; C10-C11-N12-H25 -157° | 0.7
- 4: C1-S2-C5-C6 72°; S2-C5-C6-N7 75°; C5-C6-N7-H21 -60°; C5-C6-C8-C9 -78°; C10-C11-N12-H25 26°; hydrogen bond N7-H···O3 2.17 Å | 1.8
- 5: C1-S2-C5-C6 -83°; S2-C5-C6-N7 -71°; C5-C6-N7-H21 180°; C5-C6-C8-C9 -102°; C10-C11-N12-H25 -156°; hydrogen bond N7-H···O4 2.17 Å | 2.1